# Conformers (calculated, isolated molecules, atoms numbered as in the SMILES, hydrogens last, from a machine-learned potential, ±0.4 kJ/mol)

## C(#C[C@]12CCN[C@@]13SC[C@H]3CC2)c1cccc2ncsc12

| conformer | shape | energy above the lowest (kJ/mol) |
| --- | --- | --- |
| 1 | differs in other angles | 0.00 |
| 2 | differs in other angles | 0.61 |
| 3 | differs in other angles | 1.15 |
| 4 | differs in other angles | 1.74 |
| 5 | differs in other angles | 10.28 |

## O=c1ccn(C2CCC2)cc1

| conformer | shape | energy above the lowest (kJ/mol) |
| --- | --- | --- |
| 1 | C4-N5-C6-C7 -125° | 0.00 |
| 2 | C4-N5-C6-C7 146° | 0.83 |
| 3 | C4-N5-C6-C7 48° | 12.79 |

## CS(=O)(=O)/C=C(/c1ccc(N)cc1)C1CC1

| conformer | shape | energy above the lowest (kJ/mol) |
| --- | --- | --- |
| 1 | C1-S2-C5-C6 -69°; C5-C6-C7-C8 -59°; C9-C10-N11-H23 157°; C5-C6-C14-C15 -173° | 0.00 |
| 2 | C1-S2-C5-C6 69°; C5-C6-C7-C8 -118°; C9-C10-N11-H23 -158°; C5-C6-C14-C15 -119° | 0.50 |
| 3 | C1-S2-C5-C6 -76°; C5-C6-C7-C8 -98°; C9-C10-N11-H23 26°; C5-C6-C14-C15 -146° | 1.13 |
| 4 | C1-S2-C5-C6 -149°; C5-C6-C7-C8 -141°; C9-C10-N11-H23 26°; C5-C6-C14-C15 -77° | 6.74 |

## CS(=O)(=O)/C=C(\c1ccc(N)cc1)C1CC1

| conformer | shape | energy above the lowest (kJ/mol) |
| --- | --- | --- |
| 1 | C1-S2-C5-C6 -46°; C5-C6-C7-C8 131°; C9-C10-N11-H23 -158°; C5-C6-C14-C15 -80° | 0.00 |
| 2 | C1-S2-C5-C6 50°; C5-C6-C7-C8 -123°; C9-C10-N11-H23 -26°; C5-C6-C14-C15 -18° | 3.25 |
| 3 | C1-S2-C5-C6 -148°; C5-C6-C7-C8 141°; C9-C10-N11-H23 -26°; C5-C6-C14-C15 -14° | 6.33 |
| 4 | C1-S2-C5-C6 -149°; C5-C6-C7-C8 131°; C9-C10-N11-H23 -157°; C5-C6-C14-C15 5° | 11.32 |

## Cc1ccc2nnc(S(N)(=O)=O)nc2c1

| conformer | shape | energy above the lowest (kJ/mol) |
| --- | --- | --- |
| 1 | N7-C8-S9-N10 31°; C8-S9-N10-H21 -57° | 0.00 |
| 2 | N7-C8-S9-N10 7°; C8-S9-N10-H21 -62° | 0.73 |
| 3 | N7-C8-S9-N10 175°; C8-S9-N10-H21 63° | 4.19 |
| 4 | N7-C8-S9-N10 -178°; C8-S9-N10-H21 -112° | 11.56 |

## C=C[C@H](C[C@@H](C=C)C1CCC1)c1ccc(C)cc1

| conformer | shape | energy above the lowest (kJ/mol) |
| --- | --- | --- |
| 1 | C1-C2-C3-C4 13°; C2-C3-C4-C5 71°; C3-C4-C5-C6 68°; C4-C5-C6-C7 -121°; C4-C5-C8-C9 172° | 0.00 |
| 2 | C1-C2-C3-C4 -115°; C2-C3-C4-C5 180°; C3-C4-C5-C6 167°; C4-C5-C6-C7 -120°; C4-C5-C8-C9 178° | 2.40 |
| 3 | C1-C2-C3-C4 -114°; C2-C3-C4-C5 68°; C3-C4-C5-C6 72°; C4-C5-C6-C7 10°; C4-C5-C8-C9 65° | 3.18 |
| 4 | C1-C2-C3-C4 -117°; C2-C3-C4-C5 160°; C3-C4-C5-C6 -60°; C4-C5-C6-C7 121°; C4-C5-C8-C9 60° | 5.55 |
| 5 | C1-C2-C3-C4 -115°; C2-C3-C4-C5 165°; C3-C4-C5-C6 67°; C4-C5-C6-C7 -131°; C4-C5-C8-C9 65° | 5.71 |